# Conformers (calculated, isolated molecules, atoms numbered as in the SMILES, hydrogens last, machine-learned potential, ±0.4 kJ/mol)

## C=C[C@@H]1C[C@@H](S)C(=O)O1

conformer: shape, energy above the lowest (kJ/mol)
1: C1-C2-C3-C4 -117°; C4-C5-S6-H17 162°, 0.00
2: C1-C2-C3-C4 114°; C4-C5-S6-H17 163°, 1.13
3: C1-C2-C3-C4 115°; C4-C5-S6-H17 154°, 1.49
4: C1-C2-C3-C4 -17°; C4-C5-S6-H17 163°, 4.13
5: C1-C2-C3-C4 -122°; C4-C5-S6-H17 154°, 5.59

## C=C[C@@H]1C[C@H](S)C(=O)O1

1: C1-C2-C3-C4 -118°; C4-C5-S6-H17 -152°, 0.00
2: C1-C2-C3-C4 114°; C4-C5-S6-H17 -153°, 1.57
3: C1-C2-C3-C4 -120°; C4-C5-S6-H17 -165°, 2.87
4: C1-C2-C3-C4 -118°; C4-C5-S6-H17 61°, 6.36

## C=C[C@@H]1C[C@@H]([N+](=O)[O-])C(=O)O1

1: C1-C2-C3-C4 -117°; C4-C5-N6-O7 52°, 0.00
2: C1-C2-C3-C4 114°; C4-C5-N6-O7 47°, 0.66
3: C1-C2-C3-C4 115°; C4-C5-N6-O7 -128°, 1.47
4: C1-C2-C3-C4 -124°; C4-C5-N6-O7 47°, 5.02
5: C1-C2-C3-C4 -14°; C4-C5-N6-O7 47°, 5.99

## C=C[C@@H]1C[C@@H]([N+](=O)[O-])OC1=O

1: C1-C2-C3-C4 -17°; C4-C5-N6-O7 -93°, 0.00
2: C1-C2-C3-C4 116°; C4-C5-N6-O7 83°, 4.78
3: C1-C2-C3-C4 0°; C4-C5-N6-O7 76°, 13.17
4: C1-C2-C3-C4 -131°; C4-C5-N6-O7 79°, 15.48